# Calculated conformers of CCC(=O)C(=O)CCl (isolated molecules, atoms numbered as in the SMILES, hydrogens last, machine-learned potential, ±0.1 kcal/mol)

conformer,shape,ΔE (kcal/mol)
1,C1-C2-C3-O4 0°; C2-C3-C5-O6 0°; C3-C5-C7-Cl8 180°,0.00
2,C1-C2-C3-O4 1°; C2-C3-C5-O6 -25°; C3-C5-C7-Cl8 -70°,0.04
3,C1-C2-C3-O4 110°; C2-C3-C5-O6 -29°; C3-C5-C7-Cl8 -70°,0.61
4,C1-C2-C3-O4 101°; C2-C3-C5-O6 -5°; C3-C5-C7-Cl8 -179°,0.88
5,C1-C2-C3-O4 -89°; C2-C3-C5-O6 -16°; C3-C5-C7-Cl8 -73°,1.22